Computed positions (Å), relaxed molecules. Atoms in the order of the SMILES, hydrogens last

16
C5H5ClF3NO
F -1.604 -3.322 0.183
C -1.979 -2.367 1.029
F -2.155 -2.890 2.220
F -3.141 -1.885 0.590
O -1.042 -1.394 1.139
C -0.736 -0.728 -0.021
C 0.192 0.229 -0.018
C 0.483 0.922 -1.265
N 1.305 1.878 -1.470
C 2.040 2.394 -0.341
Cl 3.308 1.253 0.223
H -1.283 -1.029 -0.904
H 0.718 0.466 0.895
H -0.074 0.580 -2.135
H 2.568 3.291 -0.639
H 1.404 2.603 0.519

Bonds of each atom but hydrogen, with their lengths:
F1: C2 1.330
C2: F1 1.330, F3 1.313, F4 1.332, O5 1.355
F3: C2 1.313
F4: C2 1.332
O5: C2 1.355, C6 1.372
C6: O5 1.372, C7 1.333, H12 1.081
C7: C6 1.333, C8 1.456, H13 1.080
C8: C7 1.456, N9 1.277, H14 1.088
N9: C8 1.277, C10 1.443
C10: N9 1.443, Cl11 1.797, H15 1.083, H16 1.090
Cl11: C10 1.797

Double bonds: C6=C7, C8=N9

SMILES: FC(F)(F)O/C=C/C=N\CCl


22
C9H10O2S
O 0.159 -0.239 -2.355
C 0.926 -0.264 -1.179
C 2.315 0.240 -1.434
C 2.884 1.233 -0.750
S 4.478 1.902 -1.000
O 0.355 0.514 -0.156
C -0.747 0.013 0.488
C -1.084 0.654 1.677
C -2.183 0.225 2.406
C -2.950 -0.847 1.956
C -2.608 -1.476 0.769
C -1.512 -1.051 0.019
H 0.215 0.650 -2.715
H 0.939 -1.312 -0.874
H 2.833 -0.256 -2.246
H 2.350 1.711 0.059
H 4.830 1.106 -2.017
H -0.473 1.478 2.016
H -2.437 0.725 3.329
H -3.805 -1.182 2.525
H -3.202 -2.302 0.404
H -1.285 -1.523 -0.923

Bonds of each atom but hydrogen, with their lengths:
O1: C2 1.404, H13 0.961
C2: O1 1.404, C3 1.499, O6 1.406, H14 1.092
C3: C2 1.499, C4 1.333, H15 1.083
C4: C3 1.333, S5 1.747, H16 1.081
S5: C4 1.747, H17 1.339
O6: C2 1.406, C7 1.371
C7: O6 1.371, C8 1.392, C12 1.392
C8: C7 1.392, C9 1.387, H18 1.080
C9: C8 1.387, C10 1.393, H19 1.080
C10: C9 1.393, C11 1.386, H20 1.080
C11: C10 1.386, C12 1.394, H21 1.081
C12: C7 1.392, C11 1.394, H22 1.078

Double bond: C3=C4
Aromatic bonds: C7:C8, C7:C12, C8:C9, C9:C10, C10:C11, C11:C12

SMILES: O[C@@H](/C=C/S)Oc1ccccc1


16
C6H5NO4
O -2.464 0.304 -0.474
N -2.062 -0.774 -0.865
O -2.154 -1.220 -1.998
C -1.368 -1.671 0.089
O -1.263 -1.232 1.397
C -0.057 -1.266 0.619
C 0.591 0.018 0.332
C 0.222 1.318 0.451
C 1.356 2.082 0.028
C 2.315 1.187 -0.310
O 1.869 -0.085 -0.127
H -1.639 -2.698 -0.108
H 0.625 -2.070 0.870
H -0.731 1.673 0.794
H 1.440 3.153 -0.018
H 3.319 1.282 -0.679

Bonds of each atom but hydrogen, with their lengths:
O1: N2 1.215
N2: O1 1.215, O3 1.221, C4 1.482
O3: N2 1.221
C4: N2 1.482, O5 1.384, C6 1.471, H12 1.080
O5: C4 1.384, C6 1.436
C6: C4 1.471, O5 1.436, C7 1.467, H13 1.084
C7: C6 1.467, C8 1.357, O11 1.362
C8: C7 1.357, C9 1.431, H14 1.073
C9: C8 1.431, C10 1.355, H15 1.075
C10: C9 1.355, O11 1.360, H16 1.074
O11: C7 1.362, C10 1.360

Double bond: O1=N2
Aromatic bonds: C7:C8, C7:O11, C8:C9, C9:C10, C10:O11

SMILES: O=[N+]([O-])[C@@H]1O[C@@H]1c1ccco1


29
C14H11NO3
C 0.033 1.385 3.483
C -0.126 0.600 2.407
C 0.294 1.025 1.089
C 0.237 0.279 -0.039
C 0.592 0.880 -1.343
O 0.524 0.283 -2.396
C 1.103 2.323 -1.374
O 2.093 2.696 -0.798
O 0.343 3.075 -2.162
C 0.809 4.423 -2.326
C -0.188 -1.139 -0.057
C -1.235 -1.561 -0.880
C -1.638 -2.887 -0.880
C -0.982 -3.812 -0.064
C -1.398 -5.185 -0.062
N -1.737 -6.292 -0.056
C 0.078 -3.406 0.745
C 0.469 -2.075 0.744
H 0.499 2.357 3.398
H -0.295 1.070 4.462
H -0.590 -0.372 2.508
H 0.674 2.038 1.019
H 1.797 4.421 -2.777
H 0.853 4.926 -1.363
H 0.088 4.900 -2.978
H -1.735 -0.849 -1.518
H -2.452 -3.213 -1.510
H 0.589 -4.129 1.364
H 1.299 -1.758 1.361

Bonds of each atom but hydrogen, with their lengths:
C1: C2 1.341, H19 1.081, H20 1.079
C2: C1 1.341, C3 1.447, H21 1.082
C3: C2 1.447, C4 1.354, H22 1.084
C4: C3 1.354, C5 1.479, C11 1.480
C5: C4 1.479, O6 1.212, C7 1.531
O6: C5 1.212
C7: C5 1.531, O8 1.205, O9 1.328
O8: C7 1.205
O9: C7 1.328, C10 1.436
C10: O9 1.436, H23 1.086, H24 1.087, H25 1.083
C11: C4 1.480, C12 1.397, C18 1.396
C12: C11 1.397, C13 1.386, H26 1.079
C13: C12 1.386, C14 1.397, H27 1.080
C14: C13 1.397, C15 1.435, C17 1.394
C15: C14 1.435, N16 1.158
N16: C15 1.158
C17: C14 1.394, C18 1.387, H28 1.080
C18: C11 1.396, C17 1.387, H29 1.082

Double bonds: C1=C2, C3=C4, C5=O6, C7=O8
Triple bond: C15#N16
Aromatic bonds: C11:C12, C11:C18, C12:C13, C13:C14, C14:C17, C17:C18

SMILES: C=C/C=C(/C(=O)C(=O)OC)c1ccc(C#N)cc1


19
C7H9FO2
C 1.316 1.809 -1.892
C 1.161 1.294 -0.489
O 2.049 0.728 0.106
C -0.202 1.509 0.156
C -1.194 0.486 -0.386
O -1.926 0.777 -1.311
C -1.223 -0.868 0.195
C -0.332 -1.311 1.088
C -0.320 -2.695 1.631
F -1.348 -3.453 1.113
H 0.444 1.550 -2.490
H 2.224 1.414 -2.335
H 1.370 2.899 -1.861
H -0.591 2.489 -0.116
H -0.093 1.430 1.233
H -1.997 -1.517 -0.188
H 0.468 -0.672 1.444
H -0.427 -2.680 2.717
H 0.622 -3.189 1.386

Bonds of each atom but hydrogen, with their lengths:
C1: C2 1.503, H11 1.089, H12 1.085, H13 1.092
C2: C1 1.503, O3 1.210, C4 1.523
O3: C2 1.210
C4: C2 1.523, C5 1.525, H14 1.089, H15 1.085
C5: C4 1.525, O6 1.215, C7 1.474
O6: C5 1.215
C7: C5 1.474, C8 1.337, H16 1.080
C8: C7 1.337, C9 1.487, H17 1.084
C9: C8 1.487, F10 1.378, H18 1.091, H19 1.092
F10: C9 1.378

Double bonds: C2=O3, C5=O6, C7=C8

SMILES: CC(=O)CC(=O)/C=C/CF


25
C9H12O4
C -4.123 -1.829 -0.180
C -3.019 -0.978 -0.741
O -3.131 -0.376 -1.785
C -1.738 -0.915 0.068
C -0.926 0.329 -0.246
C -1.689 1.570 0.176
O -2.697 1.548 0.837
C 0.407 0.339 0.444
C 1.546 0.518 -0.215
O 2.739 0.528 0.475
C 3.876 0.695 -0.261
C 5.073 0.697 0.635
O 3.880 0.825 -1.454
H -4.537 -1.320 0.692
H -3.736 -2.790 0.157
H -4.902 -1.971 -0.922
H -1.157 -1.811 -0.168
H -1.978 -0.960 1.132
H -0.774 0.410 -1.325
H -1.238 2.527 -0.140
H 0.427 0.209 1.519
H 1.631 0.653 -1.284
H 5.089 -0.213 1.230
H 5.008 1.540 1.321
H 5.972 0.774 0.034

Bonds of each atom but hydrogen, with their lengths:
C1: C2 1.503, H14 1.091, H15 1.089, H16 1.085
C2: C1 1.503, O3 1.210, C4 1.516
O3: C2 1.210
C4: C2 1.516, C5 1.518, H17 1.094, H18 1.092
C5: C4 1.518, C6 1.517, C8 1.501, H19 1.093
C6: C5 1.517, O7 1.206, H20 1.104
O7: C6 1.206
C8: C5 1.501, C9 1.328, H21 1.083
C9: C8 1.328, O10 1.378, H22 1.081
O10: C9 1.378, C11 1.365
C11: O10 1.365, C12 1.495, O13 1.200
C12: C11 1.495, H23 1.087, H24 1.089, H25 1.084
O13: C11 1.200

Double bonds: C2=O3, C6=O7, C8=C9, C11=O13

SMILES: CC(=O)C[C@@H](C=O)/C=C/OC(C)=O


18
C7H8ClNO
O -2.283 -0.031 -1.252
C -1.878 1.171 -0.616
C -0.369 1.388 -0.709
C 0.393 0.307 -0.003
C 0.878 -0.801 -0.693
C 1.543 -1.814 -0.012
C 1.709 -1.686 1.357
N 1.253 -0.637 2.051
C 0.620 0.303 1.379
Cl 0.040 1.636 2.333
H -1.980 -0.768 -0.718
H -2.195 1.188 0.428
H -2.393 1.973 -1.140
H -0.124 2.361 -0.285
H -0.087 1.395 -1.762
H 0.729 -0.859 -1.762
H 1.924 -2.681 -0.532
H 2.221 -2.445 1.933

Bonds of each atom but hydrogen, with their lengths:
O1: C2 1.419, H11 0.959
C2: O1 1.419, C3 1.527, H12 1.091, H13 1.088
C3: C2 1.527, C4 1.499, H14 1.089, H15 1.090
C4: C3 1.499, C5 1.392, C9 1.401
C5: C4 1.392, C6 1.390, H16 1.081
C6: C5 1.390, C7 1.385, H17 1.080
C7: C6 1.385, N8 1.338, H18 1.082
N8: C7 1.338, C9 1.318
C9: C4 1.401, N8 1.318, Cl10 1.739
Cl10: C9 1.739

Aromatic bonds: C4:C5, C4:C9, C5:C6, C6:C7, C7:N8, N8:C9

SMILES: OCCc1cccnc1Cl


17
C5H6F3NOS
C 2.252 -1.395 0.279
S 0.767 -1.522 1.292
C 0.008 0.037 0.806
N -1.201 0.332 1.557
C -2.045 0.366 0.479
O -3.214 0.580 0.354
C -0.871 0.030 -0.474
C -0.544 1.083 -1.492
F -0.471 2.299 -0.941
F -1.450 1.128 -2.463
F 0.649 0.839 -2.060
H 2.849 -2.279 0.483
H 2.825 -0.509 0.547
H 2.003 -1.370 -0.779
H 0.755 0.831 0.829
H -1.355 0.490 2.538
H -0.953 -0.940 -0.957

Bonds of each atom but hydrogen, with their lengths:
C1: S2 1.802, H12 1.086, H13 1.089, H14 1.087
S2: C1 1.802, C3 1.801
C3: S2 1.801, N4 1.454, C7 1.553, H15 1.090
N4: C3 1.454, C5 1.370, H16 1.006
C5: N4 1.370, O6 1.195, C7 1.549
O6: C5 1.195
C7: C3 1.553, C5 1.549, C8 1.501, H17 1.087
C8: C7 1.501, F9 1.337, F10 1.329, F11 1.344
F9: C8 1.337
F10: C8 1.329
F11: C8 1.344

Double bond: C5=O6

SMILES: CS[C@@H]1NC(=O)[C@H]1C(F)(F)F